# Enthalpies of isomers, computed (gas phase, 298.15 K)

## C10H13NOS (±0.01 eV)

{"isomer": "O/N=C(\\CC1CCC1)c1cccs1", "delta_h_relative_to_the_lowest_isomer_listed_ev": 0.000}
{"isomer": "O/N=C(/CC1CCC1)c1cccs1", "delta_h_relative_to_the_lowest_isomer_listed_ev": 0.010}

## C15H12N2O2S (±0.04 eV)

{"isomer": "CCc1ccccc1OC(=O)c1cccc2nsnc12", "delta_h_relative_to_the_lowest_isomer_listed_ev": 0.000}
{"isomer": "O=S(=O)(Nc1ccccc1)c1cc2ccccc2cn1", "delta_h_relative_to_the_lowest_isomer_listed_ev": 0.241}
{"isomer": "O=S(=O)(Nc1ccc2ccccc2c1)c1ccccn1", "delta_h_relative_to_the_lowest_isomer_listed_ev": 0.272}
{"isomer": "O=S(=O)(Nc1cccc2ccccc12)c1cccnc1", "delta_h_relative_to_the_lowest_isomer_listed_ev": 0.312}

## C11H11F2N5O2 (±0.013 eV)

{"isomer": "CN(C/C=N/O)c1cnc2c(O)c(C(F)F)cnc2n1", "delta_h_relative_to_the_lowest_isomer_listed_ev": 0.000}
{"isomer": "CN(C/C=N\\O)c1cnc2c(O)c(C(F)F)cnc2n1", "delta_h_relative_to_the_lowest_isomer_listed_ev": 0.021}

## C10H16O3S (±0.01 eV)

{"isomer": "CS(=O)(=O)[C@H]1CC[C@@H](C2CCC2)C1=O", "delta_h_relative_to_the_lowest_isomer_listed_ev": 0.000}
{"isomer": "CS(=O)(=O)[C@H]1CC[C@H](C2CCC2)C1=O", "delta_h_relative_to_the_lowest_isomer_listed_ev": 0.010}